Electron affinities of radicals (computed, isolated molecules, 298.15 K, from a machine-learned potential, ±0.6 kcal/mol)

radical: anion | electron affinity (kcal/mol)
CS[C](CC(C)C)C(=O)NCS(C)(=O)=O: CS[C-](CC(C)C)C(=O)NCS(C)(=O)=O | 52.2
CSC(CC(C)C)C(=O)[N]CS(C)(=O)=O: CSC(CC(C)C)C(=O)[N-]CS(C)(=O)=O | 86.1
CSC(CC(C)C)C(=O)N[CH]S(C)(=O)=O: CSC(CC(C)C)C(=O)N[CH-]S(C)(=O)=O | 50.0
[CH2]S(=O)(=O)CNC(=O)C(CC(C)C)SC: [CH2-]S(=O)(=O)CNC(=O)C(CC(C)C)SC | 59.9